Computed enthalpies of isomers (gas phase, 298.15 K):

**C18H24N4 (±4 kJ/mol)**

isomer: ΔH relative to the lowest isomer listed (kJ/mol)
- C[C@@H](c1cccc2cnncc12)[C@@H]1CC[C@H]2CNCN[C@@H]2C1: 0
- c1cc2cc(/N=N/[C@@H]3CC[C@@H]4CCCC[C@@H]4NC3)ccc2[nH]1: 35

**C8H14N2SSi (±2 kJ/mol)**

- CSc1nccc([Si](C)(C)C)n1: 0
- C[Si](C)(C)[C@@H]1Cc2c[nH]nc2S1: 55

**C6H12N2O (±0.8 kJ/mol)**

- NCC/C=C/CC(N)=O: 0
- NCC/C=C\CC(N)=O: 3

**C10H18F2OSi (±1 kJ/mol)**

- C=C[C@@H](OC/C=C/[Si](C)(C)C)C(F)F: 0
- C=C[C@@H](OC/C=C\[Si](C)(C)C)C(F)F: 6

**C16H33NOSSi (±4 kJ/mol)**

- CS[C@@]1(N)CC[C@H](OC2CCCCC2)[C@@H]([Si](C)(C)C)C1: 0
- CC[C@@H]1CCC[C@@H](O[C@H]2CSCC[C@@H]2[Si](C)(C)C)NC1: 47

**C10H15NSi (±0.9 kJ/mol)**

- CN(/C=C/[SiH3])Cc1ccccc1: 0
- CN(/C=C\[SiH3])Cc1ccccc1: 16